Conformers, computed (isolated molecules, atoms numbered as in the SMILES, hydrogens last, ±0.1 kcal/mol):

CO[C@H]1O[C@H]1CF:

conformer: shape, ΔE (kcal/mol)
1: C1-O2-C3-O4 79°; O4-C5-C6-F7 -89°, 0.00
2: C1-O2-C3-O4 79°; O4-C5-C6-F7 174°, 0.19
3: C1-O2-C3-O4 -164°; O4-C5-C6-F7 163°, 1.67
4: C1-O2-C3-O4 -173°; O4-C5-C6-F7 -84°, 2.65
5: C1-O2-C3-O4 77°; O4-C5-C6-F7 38°, 3.85

CO[C@H]1O[C@@H]1CF:

1: C1-O2-C3-O4 81°; O4-C5-C6-F7 -56°, 0.00
2: C1-O2-C3-O4 -163°; O4-C5-C6-F7 -164°, 2.42

CO[C@H]1O[C@H]1F:

1: C1-O2-C3-O4 79°, 0.00
2: C1-O2-C3-O4 -156°, 2.16

CO[C@H]1O[C@@H]1F:

1: C1-O2-C3-O4 79°, 0.00
2: C1-O2-C3-O4 -173°, 2.65

CO[C@H]1O[C@H]1NC(C)=O:

1: C1-O2-C3-O4 79°; O4-C5-N6-C7 -114°; C5-N6-C7-C8 180°, 0.00
2: C1-O2-C3-O4 79°; O4-C5-N6-C7 -113°; C5-N6-C7-C8 177°, 0.04
3: C1-O2-C3-O4 77°; O4-C5-N6-C7 -91°; C5-N6-C7-C8 -11°, 1.53
4: C1-O2-C3-O4 -179°; O4-C5-N6-C7 -93°; C5-N6-C7-C8 -13°, 3.96

CO[C@H]1O[C@@H]1P(C)C:

1: C1-O2-C3-O4 81°; O4-C5-P6-C7 -39°, 0.00
2: C1-O2-C3-O4 80°; O4-C5-P6-C7 81°, 0.86
3: C1-O2-C3-O4 79°; O4-C5-P6-C7 -59°, 1.95
4: C1-O2-C3-O4 -167°; O4-C5-P6-C7 61°, 2.08
5: C1-O2-C3-O4 -166°; O4-C5-P6-C7 -178°, 3.02